Computed bond dissociation enthalpy by substituent (isolated molecules, 298.15 K, ±2 kJ/mol):

substituent: molecule | product | bond dissociation enthalpy (kJ/mol)
phenyl: NC(CC(=O)O)Cc1ccccc1 | [NH2] + O=C(O)C[CH]Cc1ccccc1 | 370.2
vinyl: C=CCC(N)CC(=O)O | C=CC[CH]CC(=O)O + [NH2] | 371.9
methylthio: CSCC(N)CC(=O)O | CSC[CH]CC(=O)O + [NH2] | 363.8
fluoro: NC(CF)CC(=O)O | [NH2] + O=C(O)C[CH]CF | 369.9
ethynyl: C#CCC(N)CC(=O)O | C#CC[CH]CC(=O)O + [NH2] | 372.0
acetoxy: CC(=O)OCC(N)CC(=O)O | CC(=O)OC[CH]CC(=O)O + [NH2] | 369.9
acetyl: CC(=O)CC(N)CC(=O)O | CC(=O)C[CH]CC(=O)O + [NH2] | 372.1
carboxy: NC(CC(=O)O)CC(=O)O | [NH2] + O=C(O)C[CH]CC(=O)O | 370.4

H: CC(Br)C(F)F | C[C](Br)C(F)F + [H] | 409.9
methyl: CCC(Br)C(F)F | CC[C](Br)C(F)F + [H] | 410.4
4-pyridyl: FC(F)C(Br)Cc1ccncc1 | FC(F)[C](Br)Cc1ccncc1 + [H] | 411.5
cyanomethyl: N#CCCC(Br)C(F)F | N#CCC[C](Br)C(F)F + [H] | 415.5
4-fluorophenyl: Fc1ccc(CC(Br)C(F)F)cc1 | Fc1ccc(C[C](Br)C(F)F)cc1 + [H] | 411.2
methylsulfonyl: CS(=O)(=O)CC(Br)C(F)F | CS(=O)(=O)C[C](Br)C(F)F + [H] | 405.1
mercapto: FC(F)C(Br)CS | FC(F)[C](Br)CS + [H] | 409.3
formyl: O=CCC(Br)C(F)F | O=CC[C](Br)C(F)F + [H] | 412.9

methyl: CC1CC(=O)N(CO)C1 | CC1[CH]C(=O)N(CO)C1 + [H] | 398.5
methoxycarbonyl: COC(=O)C1CC(=O)N(CO)C1 | COC(=O)C1[CH]C(=O)N(CO)C1 + [H] | 401.2
fluoro: O=C1CC(F)CN1CO | O=C1[CH]C(F)CN1CO + [H] | 409.3
nitro: O=C1CC([N+](=O)[O-])CN1CO | O=C1[CH]C([N+](=O)[O-])CN1CO + [H] | 407.0
methoxy: COC1CC(=O)N(CO)C1 | COC1[CH]C(=O)N(CO)C1 + [H] | 405.0
ethynyl: C#CC1CC(=O)N(CO)C1 | C#CC1[CH]C(=O)N(CO)C1 + [H] | 404.0
benzyl: O=C1CC(Cc2ccccc2)CN1CO | O=C1[CH]C(Cc2ccccc2)CN1CO + [H] | 397.2
mercapto: O=C1CC(S)CN1CO | O=C1[CH]C(S)CN1CO + [H] | 397.7